Calculated electron affinities of radicals (isolated molecules, 298.15 K, machine-learned potential, ±2 kJ/mol)

radical: anion | electron affinity (kJ/mol)
[S]CCc1cccc(Cc2ccccc2)c1: [S-]CCc1cccc(Cc2ccccc2)c1 | 209
[S]CCc1cccc(-c2ccccc2)c1: [S-]CCc1cccc(-c2ccccc2)c1 | 221
Oc1cccc(CC[S])c1: Oc1cccc(CC[S-])c1 | 221
[S]CCc1cccc(Br)c1: [S-]CCc1cccc(Br)c1 | 223
[O]c1cccc(CCS)c1: [O-]c1cccc(CCS)c1 | 237
[O]c1cccc(CCF)c1: [O-]c1cccc(CCF)c1 | 238
[S]c1cccc(CCBr)c1: [S-]c1cccc(CCBr)c1 | 249